Tautomeric equilibria (computed, gas phase, 298.15 K, machine-learned potential, ±0.5 kcal/mol):

tautomer A: tautomer B | ΔH (A to B) (kcal/mol) | ΔG (A to B) (kcal/mol) | B at equilibrium (%)
CS(=O)(=O)c1cc(C(F)(F)F)n[nH]1: CS(=O)(=O)c1cc(C(F)(F)F)[nH]n1 | 1.7 | 1.6 | 6
CS(=O)(=O)C1=CC(C(=N)O)N=N1: CS(=O)(=O)c1cc(C(N)=O)n[nH]1 | -45.1 | -45.4 | >99
CS(=O)(=O)C1=CC(=C(N)O)N=N1: CS(=O)(=O)c1cc(C(N)=O)n[nH]1 | -23.0 | -23.6 | >99
CS(=O)(=O)C1=CC(C(N)=O)N=N1: CS(=O)(=O)c1cc(C(N)=O)n[nH]1 | -31.3 | -31.3 | >99
CS(=O)(=O)c1cc(C(=N)O)n[nH]1: CS(=O)(=O)c1cc(C(N)=O)n[nH]1 | -13.0 | -13.5 | >99
CS(=O)(=O)c1cc(CN)n[nH]1: CS(=O)(=O)c1cc(CN)[nH]n1 | -1.4 | -1.2 | 88
CS(=O)(=O)c1cc(CN)[nH]n1: CS(=O)(=O)c1cc(CN)n[nH]1 | 1.4 | 1.2 | 12